Conformers, computed (isolated molecules, atoms numbered as in the SMILES, hydrogens last, machine-learned potential, ±0.1 kcal/mol)

**CC(=O)O[C@@H]1CCC[C@@H]([N+](=O)[O-])N1**

| conformer | shape | ΔE (kcal/mol) |
| --- | --- | --- |
| 1 | C1-C2-O4-C5 -180°; C2-O4-C5-C6 -167°; C8-C9-N10-O11 159°; O4 on C5 axial; N10 on C9 equatorial | 0.00 |
| 2 | C1-C2-O4-C5 -178°; C2-O4-C5-C6 -83°; C8-C9-N10-O11 -22°; O4 on C5 axial; N10 on C9 equatorial | 1.04 |
| 3 | C1-C2-O4-C5 179°; C2-O4-C5-C6 -85°; C8-C9-N10-O11 158°; O4 on C5 axial; N10 on C9 equatorial | 1.14 |
| 4 | C1-C2-O4-C5 179°; C2-O4-C5-C6 -173°; C8-C9-N10-O11 123° | 1.48 |
| 5 | C1-C2-O4-C5 -178°; C2-O4-C5-C6 -84°; C8-C9-N10-O11 132° | 3.79 |

**CC(C)(C)[C@@H]1CCC[C@H](Br)N1**

| conformer | shape | ΔE (kcal/mol) |
| --- | --- | --- |
| 1 | C1-C2-C5-C6 -63°; C2 on C5 equatorial; Br10 on C9 equatorial | 0.00 |
| 2 | C1-C2-C5-C6 180° | 0.91 |
| 3 | C1-C2-C5-C6 69°; C2 on C5 equatorial; Br10 on C9 equatorial | 0.91 |
| 4 | C1-C2-C5-C6 177° | 7.53 |

**CC(C)(C)[C@@H]1CCC[C@@H](CN)N1**

| conformer | shape | ΔE (kcal/mol) |
| --- | --- | --- |
| 1 | C1-C2-C5-C6 -63°; C8-C9-C10-N11 -177°; C9-C10-N11-H32 -170°; C2 on C5 equatorial; C10 on C9 axial | 0.00 |
| 2 | C1-C2-C5-C6 61°; C8-C9-C10-N11 180°; C9-C10-N11-H32 54°; C2 on C5 equatorial; C10 on C9 axial | 1.00 |
| 3 | C1-C2-C5-C6 -60°; C8-C9-C10-N11 -65°; C9-C10-N11-H32 66°; C2 on C5 equatorial; C10 on C9 axial | 1.90 |
| 4 | C1-C2-C5-C6 -169°; C8-C9-C10-N11 -177°; C9-C10-N11-H32 75° | 3.35 |
| 5 | C1-C2-C5-C6 59°; C8-C9-C10-N11 56°; C9-C10-N11-H32 -173°; C2 on C5 equatorial; C10 on C9 axial | 4.54 |